Geometry and vibrations, computed (isolated molecules, Å, at the energy minimum):

**CN(CCCO)Cn1cncn1, C7H14N4O**

26
CN(CCCO)Cn1cncn1 C7H14N4O
C 0.72 -1.50 -1.35
N -0.07 -0.93 -0.27
C -0.99 0.10 -0.80
C -2.03 0.57 0.21
C -2.94 -0.55 0.68
O -2.26 -1.54 1.44
C 0.75 -0.48 0.83
N 1.66 0.62 0.52
C 2.93 0.58 0.10
N 3.39 1.79 -0.13
C 2.32 2.57 0.17
N 1.24 1.91 0.57
H 1.35 -0.76 -1.86
H 1.37 -2.28 -0.94
H 0.06 -1.95 -2.08
H -0.42 0.96 -1.18
H -1.50 -0.36 -1.65
H -1.55 1.05 1.06
H -2.63 1.33 -0.28
H -3.72 -0.15 1.33
H -3.44 -1.01 -0.18
H -1.51 -1.80 0.90
H 0.12 -0.15 1.65
H 1.36 -1.31 1.16
H 3.48 -0.34 -0.01
H 2.32 3.64 0.10

Harmonic vibrations (cm^-1): 36, 52, 86, 105, 147, 157, 240, 259, 275, 330, 362, 401, 467, 511, 534, 628, 660, 691, 775, 784, 865, 874, 906, 911, 940, 968, 976, 1011, 1042, 1087, 1112, 1116, 1162, 1165, 1166, 1206, 1224, 1245, 1290, 1301, 1316, 1327, 1366, 1384, 1391, 1401, 1406, 1422, 1459, 1467, 1470, 1484, 1498, 1502, 1507, 1520, 1525, 1548, 2981, 2987, 3001, 3047, 3061, 3082, 3086, 3095, 3101, 3129, 3162, 3260, 3272, 3703
Zero-point energy: 592.3 kJ/mol
Entropy at 298.15 K (vibrations below 60 cm^-1 counted as 60): 448.4 J/(mol K)
Rotational constants (GHz): 1.888, 0.554, 0.500

**CN(CCCO)c1ccsn1, C7H12N2OS**

23
CN(CCCO)c1ccsn1 C7H12N2OS
C -0.05 1.50 -1.56
N 0.16 0.71 -0.37
C 1.49 0.18 -0.11
C 1.72 -1.19 -0.73
C 0.80 -2.26 -0.16
O 0.98 -2.42 1.23
C -0.79 0.68 0.59
C -2.04 1.39 0.51
C -2.79 1.16 1.62
S -1.95 0.12 2.67
N -0.63 -0.04 1.70
H -0.03 2.58 -1.36
H -0.99 1.25 -2.04
H 0.75 1.28 -2.27
H 2.22 0.89 -0.51
H 1.63 0.13 0.96
H 1.58 -1.14 -1.82
H 2.76 -1.48 -0.55
H 1.02 -3.22 -0.63
H -0.24 -2.01 -0.39
H 0.49 -1.70 1.65
H -2.33 2.03 -0.30
H -3.76 1.55 1.86

Harmonic vibrations (cm^-1): 25, 65, 98, 123, 144, 179, 221, 245, 292, 378, 397, 466, 481, 524, 603, 649, 681, 689, 758, 779, 843, 859, 868, 883, 911, 971, 1008, 1077, 1094, 1104, 1109, 1148, 1169, 1219, 1229, 1298, 1323, 1341, 1384, 1397, 1419, 1426, 1455, 1460, 1478, 1488, 1500, 1506, 1510, 1532, 1604, 3002, 3011, 3023, 3044, 3078, 3080, 3091, 3116, 3136, 3237, 3254, 3671
Zero-point energy: 503.3 kJ/mol
Entropy at 298.15 K (vibrations below 60 cm^-1 counted as 60): 440.5 J/(mol K)
Rotational constants (GHz): 1.418, 0.768, 0.540

**CN(CCC[Si](C)(C)c1nncs1)[C@H]1CCC[C@@H]2CCCC[C@H]2C1, C19H35N3SSi**

59
CN(CCC[Si](C)(C)c1nncs1)[C@H]1CCC[C@@H]2CCCC[C@H]2C1 C19H35N3SSi
C -3.53 1.39 -0.02
N -2.21 0.98 0.41
C -1.21 1.99 0.09
C -1.16 3.13 1.10
C -0.04 4.13 0.78
Si 1.71 3.45 0.85
C 2.92 4.87 0.83
C 1.95 2.31 2.29
C 2.05 2.42 -0.70
N 2.19 1.12 -0.67
N 2.37 0.55 -1.91
C 2.35 1.44 -2.86
S 2.12 3.05 -2.31
C -1.85 -0.35 -0.10
C -1.51 -0.36 -1.60
C -1.87 -1.66 -2.32
C -1.61 -2.94 -1.53
C -0.28 -3.00 -0.76
C 0.16 -4.47 -0.68
C 1.44 -4.68 0.12
C 1.26 -4.13 1.53
C 0.86 -2.67 1.48
C -0.41 -2.41 0.66
C -0.70 -0.91 0.73
H -4.27 0.66 0.30
H -3.79 2.35 0.44
H -3.61 1.52 -1.11
H -0.24 1.51 0.07
H -1.37 2.42 -0.92
H -1.01 2.70 2.09
H -2.12 3.65 1.13
H -0.08 4.96 1.49
H -0.21 4.57 -0.21
H 2.79 5.48 1.72
H 3.95 4.51 0.81
H 2.77 5.50 -0.04
H 2.97 1.94 2.33
H 1.74 2.82 3.23
H 1.29 1.44 2.22
H 2.47 1.19 -3.90
H -2.74 -0.97 0.07
H -2.02 0.46 -2.10
H -0.44 -0.17 -1.71
H -2.93 -1.64 -2.59
H -1.32 -1.70 -3.26
H -2.42 -3.11 -0.81
H -1.66 -3.78 -2.22
H 0.49 -2.44 -1.30
H -0.65 -5.05 -0.23
H 0.29 -4.85 -1.70
H 1.70 -5.74 0.14
H 2.26 -4.15 -0.36
H 0.48 -4.71 2.05
H 2.18 -4.25 2.11
H 1.68 -2.09 1.03
H 0.72 -2.27 2.48
H -1.24 -2.95 1.14
H -0.90 -0.66 1.78
H 0.22 -0.39 0.45

Harmonic vibrations (cm^-1): 8, 16, 19, 34, 52, 62, 75, 89, 107, 116, 135, 142, 147, 157, 160, 176, 186, 200, 208, 223, 227, 238, 256, 277, 281, 305, 330, 334, 349, 361, 381, 405, 431, 448, 460, 496, 514, 533, 551, 573, 612, 622, 632, 636, 685, 704, 722, 754, 756, 770, 778, 791, 816, 826, 840, 842, 856, 865, 867, 894, 902, 909, 911, 937, 969, 980, 983, 992, 1006, 1011, 1023, 1050, 1059, 1062, 1074, 1090, 1091, 1095, 1118, 1120, 1134, 1139, 1148, 1157, 1165, 1188, 1206, 1222, 1233, 1240, 1241, 1266, 1271, 1285, 1292, 1297, 1299, 1306, 1308, 1311, 1329, 1334, 1337, 1347, 1361, 1372, 1377, 1382, 1388, 1390, 1394, 1398, 1398, 1402, 1409, 1417, 1439, 1441, 1446, 1454, 1457, 1459, 1466, 1468, 1483, 1485, 1488, 1493, 1494, 1496, 1500, 1505, 1506, 1510, 1515, 1518, 2912, 2937, 2967, 2987, 2999, 3005, 3006, 3011, 3012, 3015, 3017, 3019, 3023, 3027, 3028, 3031, 3034, 3046, 3050, 3055, 3057, 3061, 3064, 3069, 3073, 3074, 3075, 3079, 3108, 3115, 3117, 3119, 3122, 3123, 3244
Zero-point energy: 1368.3 kJ/mol
Entropy at 298.15 K (vibrations below 60 cm^-1 counted as 60): 729.7 J/(mol K)
Rotational constants (GHz): 0.282, 0.133, 0.122

**CN(CCCc1ccccc1)c1ccncc1, C15H18N2**

35
CN(CCCc1ccccc1)c1ccncc1 C15H18N2
C 1.16 2.42 2.20
N 1.08 1.25 1.36
C -0.13 0.45 1.46
C -1.30 1.02 0.65
C -2.49 0.06 0.61
C -2.15 -1.22 -0.10
C -1.94 -1.23 -1.48
C -1.58 -2.40 -2.14
C -1.42 -3.59 -1.42
C -1.64 -3.59 -0.05
C -2.00 -2.42 0.61
C 1.82 1.22 0.20
C 2.82 2.17 -0.06
C 3.57 2.07 -1.23
N 3.41 1.13 -2.16
C 2.44 0.24 -1.91
C 1.63 0.23 -0.79
H 2.17 2.58 2.56
H 0.83 3.33 1.68
H 0.52 2.27 3.07
H -0.40 0.39 2.51
H 0.09 -0.56 1.13
H -1.61 1.98 1.09
H -0.96 1.23 -0.36
H -3.32 0.55 0.09
H -2.83 -0.16 1.62
H -2.05 -0.32 -2.04
H -1.42 -2.39 -3.21
H -1.15 -4.50 -1.93
H -1.52 -4.51 0.52
H -2.17 -2.42 1.68
H 3.03 2.97 0.62
H 4.34 2.80 -1.42
H 2.29 -0.52 -2.67
H 0.87 -0.53 -0.70

Harmonic vibrations (cm^-1): 14, 32, 45, 55, 78, 111, 168, 184, 205, 230, 279, 327, 351, 398, 401, 404, 411, 494, 511, 551, 557, 593, 628, 675, 711, 747, 749, 765, 774, 818, 820, 842, 860, 873, 928, 968, 988, 989, 1000, 1002, 1006, 1009, 1019, 1049, 1051, 1085, 1092, 1107, 1131, 1139, 1147, 1173, 1199, 1210, 1230, 1238, 1254, 1256, 1301, 1323, 1336, 1345, 1359, 1374, 1380, 1412, 1420, 1458, 1469, 1487, 1493, 1497, 1498, 1519, 1531, 1533, 1549, 1596, 1632, 1647, 1654, 3001, 3033, 3036, 3052, 3075, 3084, 3085, 3106, 3136, 3164, 3167, 3168, 3168, 3186, 3195, 3208, 3211, 3223
Zero-point energy: 789.8 kJ/mol
Entropy at 298.15 K (vibrations below 60 cm^-1 counted as 60): 520.8 J/(mol K)
Rotational constants (GHz): 0.736, 0.304, 0.239

**CN(CCN)[C@H]1[C@H]2C[C@H]2C[C@@H]([Si](C)(C)C)[C@H]1OCc1nnon1, C15H29N5O2Si**

52
CN(CCN)[C@H]1[C@H]2C[C@H]2C[C@@H]([Si](C)(C)C)[C@H]1OCc1nnon1 C15H29N5O2Si
C 0.17 1.94 3.24
N 0.53 1.25 2.01
C 1.79 0.53 2.21
C 3.01 1.44 2.25
N 4.28 0.73 2.21
C -0.52 0.32 1.55
C -1.92 0.82 1.82
C -2.54 1.94 1.03
C -3.04 0.53 0.86
C -2.77 -0.24 -0.42
C -1.44 -1.02 -0.37
Si -1.11 -1.96 -1.98
C -2.38 -3.33 -2.10
C 0.59 -2.73 -1.91
C -1.25 -0.87 -3.49
C -0.31 -0.09 0.07
O -0.32 1.00 -0.85
C 0.89 1.73 -0.98
C 1.95 0.94 -1.68
N 2.95 0.22 -1.03
N 3.66 -0.32 -1.91
O 3.14 0.03 -3.15
N 2.07 0.83 -2.97
H -0.71 2.56 3.08
H -0.03 1.25 4.07
H 0.98 2.60 3.53
H 1.75 -0.08 3.13
H 1.94 -0.16 1.39
H 2.98 2.12 1.40
H 3.01 2.06 3.15
H 4.32 0.16 1.37
H 4.37 0.10 3.00
H -0.42 -0.63 2.11
H -2.19 0.78 2.87
H -3.17 2.64 1.57
H -1.97 2.35 0.22
H -3.99 0.31 1.33
H -3.58 -0.95 -0.59
H -2.76 0.44 -1.27
H -1.53 -1.79 0.40
H -3.39 -2.92 -2.19
H -2.36 -3.97 -1.22
H -2.20 -3.95 -2.98
H 0.75 -3.37 -2.77
H 1.39 -1.98 -1.91
H 0.72 -3.34 -1.01
H -2.24 -0.40 -3.55
H -0.50 -0.08 -3.49
H -1.12 -1.46 -4.39
H 0.64 -0.62 -0.01
H 1.25 2.06 -0.01
H 0.65 2.59 -1.60

Harmonic vibrations (cm^-1): 34, 40, 46, 56, 58, 68, 82, 96, 106, 115, 122, 140, 148, 156, 164, 173, 182, 188, 198, 211, 220, 233, 246, 262, 288, 309, 314, 326, 347, 363, 371, 406, 418, 452, 473, 545, 589, 600, 638, 661, 674, 690, 697, 700, 702, 724, 749, 762, 774, 776, 792, 820, 842, 854, 857, 863, 866, 880, 896, 921, 939, 947, 957, 988, 1000, 1005, 1018, 1046, 1052, 1064, 1077, 1088, 1095, 1112, 1118, 1128, 1135, 1142, 1151, 1167, 1182, 1198, 1238, 1247, 1251, 1268, 1275, 1285, 1289, 1296, 1298, 1327, 1334, 1349, 1352, 1358, 1366, 1385, 1387, 1394, 1399, 1415, 1425, 1439, 1450, 1457, 1457, 1458, 1460, 1468, 1472, 1476, 1491, 1494, 1503, 1506, 1508, 1511, 1518, 1578, 1663, 2884, 2916, 2938, 2989, 3024, 3025, 3028, 3028, 3045, 3051, 3081, 3087, 3091, 3104, 3104, 3105, 3107, 3108, 3113, 3115, 3127, 3139, 3144, 3150, 3156, 3167, 3242, 3496, 3584
Zero-point energy: 1165.7 kJ/mol
Entropy at 298.15 K (vibrations below 60 cm^-1 counted as 60): 719.0 J/(mol K)
Rotational constants (GHz): 0.271, 0.235, 0.153

**CN(CCN)[C@H]1CCC[C@H]2CCCC[C@@H]2N1, C13H27N3**

43
CN(CCN)[C@H]1CCC[C@H]2CCCC[C@@H]2N1 C13H27N3
C -2.04 1.98 -0.99
N -0.97 1.10 -1.45
C -0.81 1.23 -2.90
C -0.29 2.60 -3.30
N 0.99 2.84 -2.65
C -1.21 -0.28 -1.02
C -0.22 -1.26 -1.66
C -0.11 -2.58 -0.90
C 0.89 -2.54 0.25
C 0.54 -1.70 1.47
C 1.76 -1.66 2.41
C 1.52 -0.84 3.66
C 1.11 0.57 3.29
C -0.14 0.55 2.41
C 0.04 -0.29 1.14
N -1.24 -0.30 0.43
H -2.98 1.77 -1.52
H -1.77 3.02 -1.15
H -2.19 1.82 0.07
H -0.07 0.51 -3.24
H -1.76 1.03 -3.42
H -0.14 2.60 -4.38
H -1.04 3.37 -3.08
H 1.29 3.80 -2.76
H 0.89 2.66 -1.65
H -2.23 -0.59 -1.33
H 0.77 -0.79 -1.71
H -0.52 -1.45 -2.68
H -1.10 -2.89 -0.54
H 0.21 -3.35 -1.60
H 1.84 -2.17 -0.16
H 1.09 -3.56 0.59
H -0.28 -2.20 2.01
H 2.60 -1.23 1.85
H 2.04 -2.69 2.66
H 0.72 -1.30 4.26
H 2.42 -0.83 4.28
H 0.92 1.17 4.18
H 1.93 1.06 2.75
H -0.44 1.55 2.11
H -0.97 0.12 2.98
H 0.77 0.21 0.50
H -1.82 -1.05 0.76

Harmonic vibrations (cm^-1): 29, 40, 74, 85, 118, 156, 173, 199, 222, 270, 284, 299, 302, 335, 341, 347, 371, 382, 421, 436, 459, 468, 496, 509, 557, 568, 618, 681, 774, 796, 836, 842, 862, 864, 876, 911, 919, 934, 965, 974, 982, 996, 1026, 1035, 1056, 1071, 1078, 1082, 1112, 1122, 1126, 1132, 1141, 1151, 1158, 1178, 1187, 1214, 1226, 1228, 1262, 1264, 1276, 1281, 1296, 1298, 1316, 1328, 1340, 1344, 1346, 1372, 1379, 1384, 1386, 1389, 1394, 1398, 1401, 1405, 1412, 1437, 1446, 1482, 1487, 1490, 1492, 1494, 1495, 1499, 1504, 1507, 1508, 1517, 1538, 1640, 2900, 2924, 2938, 2961, 3002, 3002, 3007, 3008, 3016, 3018, 3021, 3027, 3032, 3052, 3061, 3066, 3067, 3074, 3076, 3081, 3084, 3102, 3137, 3163, 3500, 3552, 3594
Zero-point energy: 1054.9 kJ/mol
Entropy at 298.15 K (vibrations below 60 cm^-1 counted as 60): 525.7 J/(mol K)
Rotational constants (GHz): 0.802, 0.320, 0.278